**Computed geometry (isolated molecules, Å, at the energy minimum)**

44
C14H21F3N2O4
F 1.154 0.713 -3.980
O 1.948 -5.978 -2.386
H 3.641 -5.504 -3.471
H -1.990 1.126 2.876
H -1.383 3.331 -0.388
C -2.195 3.743 2.974
H 0.987 -1.873 1.665
H -2.771 4.612 1.101
C 0.339 -0.462 0.375
H 0.927 1.192 2.199
H 0.815 0.320 -0.225
C -0.117 1.334 1.901
C 0.284 -1.867 -1.705
H 1.628 -6.483 -3.137
H -3.124 3.165 2.997
H 0.974 -3.906 -1.031
H -1.353 -0.770 -0.873
C -1.888 4.136 1.533
C -1.113 2.922 3.677
C 0.955 -3.135 -1.778
H -1.083 4.874 1.520
C 0.113 0.029 -3.492
C 2.879 -5.052 -2.840
H 0.464 2.352 0.248
H -2.207 2.180 0.645
H -0.873 -2.186 0.049
N -0.144 2.478 1.042
H -0.149 3.432 3.613
O 1.295 -2.053 -3.709
H -0.609 0.825 3.897
F -0.752 -0.118 -4.504
F -0.480 0.798 -2.570
H -1.370 2.862 4.736
C 0.524 -1.263 -2.897
C -0.996 1.499 3.133
O -0.578 0.119 1.287
H 3.317 -4.594 -1.955
C 1.535 -3.170 -3.004
H 2.038 -0.636 1.492
N 1.389 -1.230 0.995
C -0.495 -1.348 -0.541
O 2.305 -4.047 -3.659
C -1.458 2.979 0.641
H -2.384 4.652 3.548

Structure: N[C@@H](Cc1cc(OCO)oc1C(F)(F)F)O[C@@H]1CCCCCN1

45
C11H22ClN5O3S2Si
H -3.346 -1.509 0.612
H 3.074 1.006 -2.072
N 1.313 -3.292 4.196
H 0.027 -2.013 -1.560
C 0.916 -1.564 2.877
H 2.359 -0.566 -2.434
Cl -1.204 1.134 -3.051
H -2.677 -2.427 3.000
H 2.338 4.037 -1.943
H 1.788 0.876 -3.276
H 1.695 2.697 0.173
C 2.141 0.497 -2.319
H -0.302 -1.384 -3.182
C 1.324 3.923 -2.328
C -0.656 -1.407 -2.157
S -2.326 -2.123 -2.073
C 1.478 -0.384 0.438
C 0.337 3.668 -1.199
C 0.721 2.493 -0.292
N 0.291 -3.602 3.444
N 0.034 -2.569 2.634
C -1.111 -2.626 1.717
O -3.843 -1.040 -0.086
N -2.298 -1.969 2.182
C -2.997 -0.697 -1.109
H 1.068 4.833 -2.867
H 0.270 4.562 -0.576
H 1.324 3.105 -3.048
H -1.973 0.813 -0.125
H -0.656 3.503 -1.615
H -3.568 -0.068 -1.792
O -0.469 0.397 1.999
O 1.871 0.809 2.717
N -1.789 -0.044 -0.630
S 0.907 -0.017 2.064
H 0.022 2.430 0.547
H 2.566 -0.394 0.501
H -2.093 -1.002 2.407
H -0.812 -2.169 0.777
H 2.557 -1.561 4.360
H -1.300 -3.683 1.560
Si 0.881 0.764 -0.976
C 1.729 -2.042 3.875
H 1.151 -1.399 0.203
C -0.761 0.002 -1.571

Structure: CCC[Si@@](C)(CS(=O)(=O)c1cnnn1CN)[C@@]1(Cl)CS[C@@H](O)N1

45
C11H22ClN5O3S2Si
O 0.431 -2.354 -0.562
N -1.133 -2.211 -3.196
N 2.214 -0.733 1.045
C -0.482 4.042 1.001
C -0.589 -1.020 2.863
Si -0.410 0.189 1.462
S -0.991 -2.149 -0.429
H 4.168 -1.393 1.384
H -0.081 -1.959 2.650
C -1.464 2.888 0.851
C 3.649 -0.535 0.967
H -0.770 2.205 2.796
O -1.737 -2.925 0.511
H -1.641 -1.246 3.042
H 0.898 0.166 -2.685
N -1.948 -2.610 -4.174
H -2.335 -0.313 -0.015
C 1.468 0.398 1.193
N 0.070 -0.155 -3.164
H 1.840 -1.463 0.447
H -3.652 -3.435 -1.615
H -0.130 0.446 -3.948
H -1.381 2.478 -0.158
Cl 1.524 1.519 -0.541
N -3.021 -3.128 -3.633
H -0.899 0.097 -0.992
H -2.234 1.438 2.274
H 1.864 1.011 3.194
C -2.903 -3.057 -2.287
O 4.117 -0.403 -0.338
H 0.544 3.705 0.863
H -0.569 4.493 1.990
C 0.130 -1.544 -3.525
C -1.260 1.787 1.910
H 3.708 0.391 -0.706
C -1.697 -2.466 -1.990
S 3.950 0.942 1.999
C 2.179 1.292 2.187
C -1.256 -0.448 -0.115
H -0.168 -0.602 3.779
H 1.975 2.343 2.018
H 0.257 -1.733 -4.588
H -0.674 4.817 0.260
H -2.478 3.280 0.940
H 0.915 -2.044 -2.965

Structure: CCC[Si@@](C)(CS(=O)(=O)c1cnnn1CN)[C@@]1(Cl)CS[C@H](O)N1

45
C11H22ClN5O3S2Si
C -2.402 -1.497 -0.957
S 1.988 -0.443 1.591
H 0.594 2.139 -0.735
C 3.009 0.364 0.428
Cl -3.059 1.144 -1.382
C -1.798 0.422 2.041
H -1.753 -2.201 -0.435
C -2.963 1.417 2.202
H -2.781 0.442 -3.787
N -0.844 -0.283 -2.194
H -2.844 2.268 1.529
O -2.045 0.015 -4.243
O 2.663 -1.647 1.983
S -2.671 -2.080 -2.656
C -4.320 0.769 1.964
H 2.960 2.536 0.857
N 3.726 -0.259 -0.542
N 4.179 1.828 -0.745
H 0.874 -1.275 -0.287
N 4.907 -2.327 0.041
H -4.386 0.349 0.961
H -2.152 -0.599 2.219
H 0.440 2.516 0.983
H -0.910 2.826 -0.117
C -1.701 -0.158 -1.081
C 3.948 -1.699 -0.802
H -2.942 1.826 3.213
O 1.632 0.535 2.575
H 4.266 -1.737 -1.840
C -0.095 2.140 0.111
N 4.428 0.640 -1.235
Si -0.790 0.459 0.478
C 3.310 1.698 0.284
H 5.817 -1.899 -0.042
H 2.989 -2.197 -0.695
H -3.350 -1.415 -0.433
H -5.126 1.493 2.070
C 0.547 -0.884 0.678
H -4.491 -0.034 2.682
H 4.607 -2.315 1.006
C -1.470 -0.896 -3.359
H 0.133 -1.720 1.250
H -1.037 0.599 2.810
H -0.363 0.569 -2.453
H -0.723 -1.429 -3.938

Structure: CCC[Si@@](C)(CS(=O)(=O)c1cnnn1CN)[C@]1(Cl)CS[C@@H](O)N1

45
C11H22ClN5O3S2Si
N 1.926 1.831 1.324
H 1.028 -2.451 2.600
S 2.987 1.906 3.707
C -1.395 1.843 -1.446
H -4.151 -1.104 0.617
O 1.637 1.622 -1.577
H -2.540 -0.891 -4.298
N -2.708 1.763 -1.766
H -0.945 -0.200 2.379
C -1.574 -0.881 -3.797
H -0.986 0.897 1.025
O 1.313 0.021 -3.444
H 2.697 -0.478 3.498
S 0.982 0.468 -2.124
Cl 3.807 -0.153 1.030
H -1.003 2.589 -0.778
H 0.508 -1.667 -1.425
C 2.151 0.394 3.153
C 1.188 -2.424 1.521
H -1.871 -2.037 0.961
N -2.872 0.781 -2.614
H -3.514 0.534 0.727
O 2.152 3.996 2.199
C 1.154 -0.884 -1.017
C -0.861 -0.156 1.287
H 1.132 0.370 3.539
H -0.649 -2.688 -3.699
H 2.195 -1.188 -1.162
H -1.893 -0.976 -0.427
C 2.121 0.478 1.631
H 2.212 -2.737 1.321
C -1.983 -0.991 0.662
N -1.230 -2.106 -3.115
Si 0.864 -0.718 0.850
H 1.306 3.872 2.641
H 1.931 2.039 0.330
C -0.722 0.854 -2.124
H -0.789 -0.630 -4.503
H -2.052 -2.630 -2.850
H 0.511 -3.149 1.068
N -1.680 0.224 -2.847
H 3.721 2.923 1.642
C -3.365 -0.493 1.061
C 2.746 2.746 2.095
H -3.487 -0.520 2.144

Structure: CCC[Si@@](C)(CS(=O)(=O)c1cnnn1CN)[C@]1(Cl)CS[C@H](O)N1